# Conformers (calculated, gas phase, atoms numbered as in the SMILES, hydrogens last, from a machine-learned potential, ±0.4 kJ/mol)

## C[Si](C)(C)[C@@]1(Cc2ccncc2N)[C@@H](S)C[C@@H]1Br

| conformer | shape | energy above the lowest (kJ/mol) |
| --- | --- | --- |
| 1 | C1-Si2-C5-C6 -60°; Si2-C5-C6-C7 142°; C5-C6-C7-C8 103°; C11-C12-N13-H33 27°; C5-C14-S15-H36 -76° | 0.0 |
| 2 | C1-Si2-C5-C6 56°; Si2-C5-C6-C7 143°; C5-C6-C7-C8 101°; C11-C12-N13-H33 -10°; C5-C14-S15-H36 64° | 2.1 |
| 3 | C1-Si2-C5-C6 -173°; Si2-C5-C6-C7 -35°; C5-C6-C7-C8 113°; C11-C12-N13-H33 150°; C5-C14-S15-H36 -86° | 4.6 |
| 4 | C1-Si2-C5-C6 -48°; Si2-C5-C6-C7 -51°; C5-C6-C7-C8 -56°; C11-C12-N13-H33 -17°; C5-C14-S15-H36 -163° | 5.8 |
| 5 | C1-Si2-C5-C6 -58°; Si2-C5-C6-C7 119°; C5-C6-C7-C8 -76°; C11-C12-N13-H33 148°; C5-C14-S15-H36 -178° | 8.0 |

## C[Si](C)(C)[C@@]1(Cc2ccncc2N)[C@H](Br)C[C@@H]1S

| conformer | shape | energy above the lowest (kJ/mol) |
| --- | --- | --- |
| 1 | C1-Si2-C5-C6 66°; Si2-C5-C6-C7 -35°; C5-C6-C7-C8 111°; C11-C12-N13-H33 152°; C16-C17-S18-H39 -46° | 0.0 |
| 2 | C1-Si2-C5-C6 -71°; Si2-C5-C6-C7 52°; C5-C6-C7-C8 54°; C11-C12-N13-H33 17°; C16-C17-S18-H39 -46° | 3.6 |
| 3 | C1-Si2-C5-C6 -169°; Si2-C5-C6-C7 -48°; C5-C6-C7-C8 -58°; C11-C12-N13-H33 152°; C16-C17-S18-H39 -46° | 9.8 |
| 4 | C1-Si2-C5-C6 -70°; Si2-C5-C6-C7 52°; C5-C6-C7-C8 55°; C11-C12-N13-H33 142°; C16-C17-S18-H39 79° | 11.1 |
| 5 | C1-Si2-C5-C6 -46°; Si2-C5-C6-C7 -57°; C5-C6-C7-C8 -36°; C11-C12-N13-H33 24°; C16-C17-S18-H39 -176° | 15.5 |

## C[Si](C)(C)[C@@]1(Cc2nncs2)NCC[C@@H]2C[C@@H]21

| conformer | shape | energy above the lowest (kJ/mol) |
| --- | --- | --- |
| 1 | C1-Si2-C5-C6 -74°; Si2-C5-C6-C7 55°; C5-C6-C7-N8 -114° | 0.0 |
| 2 | C1-Si2-C5-C6 41°; Si2-C5-C6-C7 58°; C5-C6-C7-N8 -121° | 5.3 |
| 3 | C1-Si2-C5-C6 -166°; Si2-C5-C6-C7 -59°; C5-C6-C7-N8 110° | 6.3 |
| 4 | C1-Si2-C5-C6 30°; Si2-C5-C6-C7 60°; C5-C6-C7-N8 33°; hydrogen bond N12-H···N8 2.20 Å | 6.9 |
| 5 | C1-Si2-C5-C6 159°; Si2-C5-C6-C7 -177°; C5-C6-C7-N8 -67°; hydrogen bond N12-H···N8 2.22 Å | 10.1 |

## C[Si](C)(C)[C@@]1(Cc2nncs2)NCC[C@H]2C[C@H]21

| conformer | shape | energy above the lowest (kJ/mol) |
| --- | --- | --- |
| 1 | C1-Si2-C5-C6 168°; Si2-C5-C6-C7 62°; C5-C6-C7-N8 56° | 0.0 |
| 2 | C1-Si2-C5-C6 -43°; Si2-C5-C6-C7 -178°; C5-C6-C7-N8 -79°; hydrogen bond N12-H···N8 2.21 Å | 3.9 |
| 3 | C1-Si2-C5-C6 -165°; Si2-C5-C6-C7 -55°; C5-C6-C7-N8 -65° | 11.1 |
| 4 | C1-Si2-C5-C6 -161°; Si2-C5-C6-C7 -169°; C5-C6-C7-N8 95° | 11.4 |
| 5 | C1-Si2-C5-C6 -45°; Si2-C5-C6-C7 -59°; C5-C6-C7-N8 -68° | 16.7 |

## C[Si](C)(C)[C@@]1(Cl)CC[C@H]2CCC[C@@H](/N=C(/O)c3ccccc3)[C@@H]2C1

| conformer | shape | energy above the lowest (kJ/mol) |
| --- | --- | --- |
| 1 | C1-Si2-C5-Cl6 67°; C12-C13-N14-C15 -124°; N14-C15-O16-H46 1°; N14-C15-C17-C18 -124° | 0.0 |
| 2 | C1-Si2-C5-Cl6 -67°; C12-C13-N14-C15 -113°; N14-C15-O16-H46 -3°; N14-C15-C17-C18 -55° | 2.8 |
| 3 | C1-Si2-C5-Cl6 -56°; C12-C13-N14-C15 -99°; N14-C15-O16-H46 -2°; N14-C15-C17-C18 116° | 4.3 |
| 4 | C1-Si2-C5-Cl6 177°; C12-C13-N14-C15 -123°; N14-C15-O16-H46 1°; N14-C15-C17-C18 51° | 5.5 |
| 5 | C1-Si2-C5-Cl6 67°; C12-C13-N14-C15 88°; N14-C15-O16-H46 -1°; N14-C15-C17-C18 -67° | 20.4 |

## C[Si](C)(C)[C@@]1(Cn2cncn2)CCc2cc(O)ccc21

| conformer | shape | energy above the lowest (kJ/mol) |
| --- | --- | --- |
| 1 | C1-Si2-C5-C6 -73°; Si2-C5-C6-N7 172°; C5-C6-N7-C8 78°; C15-C16-O17-H39 -2° | 0.0 |
| 2 | C1-Si2-C5-C6 63°; Si2-C5-C6-N7 174°; C5-C6-N7-C8 75°; C15-C16-O17-H39 -2° | 3.2 |
| 3 | C1-Si2-C5-C6 65°; Si2-C5-C6-N7 174°; C5-C6-N7-C8 74°; C15-C16-O17-H39 -179° | 3.6 |
| 4 | C1-Si2-C5-C6 -72°; Si2-C5-C6-N7 56°; C5-C6-N7-C8 -117°; C15-C16-O17-H39 0° | 4.6 |
| 5 | C1-Si2-C5-C6 -76°; Si2-C5-C6-N7 58°; C5-C6-N7-C8 72°; C15-C16-O17-H39 1° | 4.8 |